Electron affinities of radicals, computed (isolated molecules, 298.15 K, ±3 kJ/mol):

radical	anion	electron affinity (kJ/mol)
O=S(=O)([N]C1COCC2OCCCCC12)C1CCCCC1	O=S(=O)([N-]C1COCC2OCCCCC12)C1CCCCC1	306
O=S(=O)(NC1COCC2OCCCCC12)[C]1CCCCC1	O=S(=O)(NC1COCC2OCCCCC12)[C-]1CCCCC1	183
O=S(=O)([N]C1NC2CCCCC2S1)c1nnon1	O=S(=O)([N-]C1NC2CCCCC2S1)c1nnon1	388
O=S(=O)(NC1[N]C2CCCCC2S1)c1nnon1	O=S(=O)(NC1[N-]C2CCCCC2S1)c1nnon1	259
O=S(=O)([N]C1OCCC2NCCCCC21)c1nnnc2ncoc12	O=S(=O)([N-]C1OCCC2NCCCCC21)c1nnnc2ncoc12	403
O=S(=O)([N]c1c[nH]cc1F)c1ccccc1B(O)O	O=S(=O)([N-]c1c[nH]cc1F)c1ccccc1B(O)O	292
O=S(=O)(NC1=C[N]C=C1F)c1ccccc1B(O)O	O=S(=O)(Nc1c[n-]cc1F)c1ccccc1B(O)O	283
[O]B(O)c1ccccc1S(=O)(=O)Nc1c[nH]cc1F	O=S(=O)(Nc1c[nH]cc1F)c1ccccc1B([O-])O	339
O=S(=O)([N]c1cc(F)cc(CCO)n1)c1ccc[nH]1	O=S(=O)([N-]c1cc(F)cc(CCO)n1)c1ccc[nH]1	391
O=S(=O)(Nc1cc(F)cc(CCO)n1)C1=CC=C[N]1	O=S(=O)(Nc1cc(F)cc(CCO)n1)c1ccc[n-]1	348
O=S(=O)([N]c1ccc(OCC2CCCCS2)cc1)c1ccncn1	O=S(=O)([N-]c1ccc(OCC2CCCCS2)cc1)c1ccncn1	306